# Isomers, calculated (gas phase, 298.15 K, machine-learned potential, ±1.6 kJ/mol)

## C7H14ClOP

{"isomer": "CP(C)[C@@H](Cl)CC[C@@H]1CO1", "delta_h_relative_to_the_lowest_isomer_listed_kj_per_mol": 127}
{"isomer": "CC(=O)[C@@H](Cl)CCP(C)C", "delta_h_relative_to_the_lowest_isomer_listed_kj_per_mol": 10}
{"isomer": "CC(=O)CC[C@@H](Cl)P(C)C", "delta_h_relative_to_the_lowest_isomer_listed_kj_per_mol": 0}

## C14H26ClN3O4Si

{"isomer": "CO[C@@]12CO[C@@H]3[C@@H](Cl)[C@@H]([Si](C)(C)C)NC[C@@]3(N)[C@H]1C[C@H]2[N+](=O)[O-]", "delta_h_relative_to_the_lowest_isomer_listed_kj_per_mol": 81}
{"isomer": "CO[C@@]12CO[C@@H]3[C@H](Cl)[C@H]([Si](C)(C)C)NC[C@]3(N)[C@H]1C[C@H]2[N+](=O)[O-]", "delta_h_relative_to_the_lowest_isomer_listed_kj_per_mol": 65}
{"isomer": "CO[C@@]12CO[C@@H]3[C@@H](Cl)[C@H]([Si](C)(C)C)NC[C@]3(N)[C@@H]1C[C@H]2[N+](=O)[O-]", "delta_h_relative_to_the_lowest_isomer_listed_kj_per_mol": 10}
{"isomer": "CO[C@@]12CO[C@H]3[C@@H](Cl)[C@@H]([Si](C)(C)C)NC[C@]3(N)[C@@H]1C[C@H]2[N+](=O)[O-]", "delta_h_relative_to_the_lowest_isomer_listed_kj_per_mol": 0}